Geometry (calculated, isolated molecules, Å, at the energy minimum)

25
C12H10O2S
H 1.0826 -0.0660 -1.5046
H 2.6499 0.9003 0.0060
C -1.6801 -0.8408 2.0954
S 2.4711 -1.5008 0.2765
C -1.3946 -0.2498 0.8408
C -2.3650 0.5284 0.1591
H 3.2407 0.3638 1.5999
C 0.5389 -1.7834 2.1632
C -0.5950 1.4561 -3.0006
C 3.2042 0.1315 0.5389
H -3.3306 0.6763 0.6244
O -1.4114 2.0906 -3.6207
C -0.8322 0.8612 -1.6641
C -0.1205 -0.4501 0.2451
C 0.8565 -1.2206 0.9493
C 0.1309 0.1144 -1.0275
H -2.8253 1.6700 -1.5928
C -2.0940 1.0775 -1.0629
H -0.9607 -2.0541 3.6918
C -0.7379 -1.6001 2.7365
H -2.6559 -0.6845 2.5356
O 0.6464 1.2219 -3.4741
H 1.2864 -2.3666 2.6821
H 4.2162 0.0800 0.1437
H 0.6796 1.6446 -4.3410

Structure: CSc1cccc2ccc(C(=O)O)cc12